Geometry (computed, gas phase, Å, at the energy minimum)

OCCC1(CCCc2[nH]cnc2O)CCC1, C12H20N2O2:

Rotational constants (GHz): 0.784, 0.310, 0.267

36
OCCC1(CCCc2[nH]cnc2O)CCC1
H 0.0186 -1.7214 1.6716
C 2.1575 0.9258 3.0177
H 0.3270 0.6328 -0.6412
C -1.9279 0.5268 -2.0155
C 2.2759 0.9000 1.4781
C 0.8654 0.2514 1.4051
H -1.9224 0.5648 1.4249
H 0.1469 0.0190 3.5400
C 0.6341 0.7231 2.8664
H -3.4190 0.5421 -0.5128
H -2.4320 1.9894 -0.5678
C -1.5009 0.3212 0.4463
H 0.4631 -1.6613 -0.7229
H -1.1940 2.3819 -2.7606
H -0.4957 1.1516 -4.8614
N -1.2869 -0.5752 -3.8933
H 2.2702 1.9053 1.0556
H -0.0752 1.9251 0.4733
O 1.5865 -3.1930 0.1113
H 1.6953 -3.5706 -0.7622
O -2.3201 -1.8601 -2.1869
H 3.1028 0.3388 1.0443
H -1.5168 -0.7663 0.3556
H 0.0967 1.6721 2.8938
C -0.0709 0.8350 0.3585
N -1.3291 1.3990 -2.9091
H 2.1677 -1.2757 -0.4386
C 0.9571 -1.2717 1.3407
C -2.3978 0.8999 -0.6517
H 2.4916 1.8258 3.5279
C -1.8702 -0.6753 -2.6675
H 2.6396 0.0655 3.4771
H -2.1924 -2.5033 -2.8898
C -0.9711 0.6990 -4.0100
C 1.2994 -1.8063 -0.0332
H 1.7271 -1.6149 2.0363

CSCC(=O)O[C@H](C)CN, C6H13NO2S:

Rotational constants (GHz): 1.730, 0.685, 0.576

23
CSCC(=O)O[C@H](C)CN
H -2.1766 0.2464 0.0918
C 0.5120 3.2001 -1.2622
H 0.3170 -3.2537 0.6196
H 1.4384 3.4714 -1.7630
C -0.0885 -1.1818 1.0192
H 0.3020 -0.3729 1.6367
S -0.3414 1.9012 -2.1739
H 1.8683 0.9674 -2.3977
H -0.1564 4.0575 -1.2535
H 0.7220 2.8911 -0.2417
C 1.0107 0.1187 -0.6403
H -2.0951 0.5910 1.6765
H -1.9521 -2.1067 0.5532
C 0.6868 -2.4560 1.2632
N -2.3658 -0.1252 1.0149
C 0.9043 0.5930 -2.0628
O 0.0653 -0.7875 -0.3650
O 1.8101 0.5452 0.1565
H 0.5741 -2.7671 2.3013
H 1.7452 -2.3030 1.0636
H 0.5602 -0.2084 -2.7117
H -1.7554 -1.6882 2.2462
C -1.5850 -1.3323 1.2291

C1C[C@H]2CCN(C[C@H]3NCC[C@H]4CSCC[C@H]43)CC[C@@H]2C1, C18H32N2S:

Rotational constants (GHz): 0.436, 0.202, 0.162

53
C1C[C@H]2CCN(C[C@H]3NCC[C@H]4CSCC[C@H]43)CC[C@@H]2C1
H -3.1182 2.3648 -0.4456
C -3.1166 0.5405 0.6802
H -4.1221 -1.8523 1.6365
H 2.7321 1.1083 -2.5636
H 0.8836 1.8308 -0.3050
S 2.1509 0.0020 2.6605
H 4.7009 -0.1298 -2.9335
H 0.2797 1.1935 1.8619
N -0.8416 0.0200 -1.3491
H 4.2088 -0.9781 2.0631
H 0.4129 1.3175 -2.3593
H 3.1259 -1.7781 0.1378
C -3.5812 -0.2104 2.9584
C 0.2696 0.2391 -2.2588
H 0.0746 -0.1508 -3.2699
C 3.1945 -0.6854 0.1543
C 1.6825 1.3109 0.2233
H 1.6203 2.3039 2.1583
C -2.4046 -0.8001 0.8977
C -1.2214 -1.3838 -1.3046
C 1.5811 -0.3642 -1.7592
H -2.4158 1.5565 2.4359
H 4.4919 0.8147 -0.6870
H 1.0580 -0.7061 0.2668
H -1.3811 -0.6075 1.2401
C 3.9262 -0.5091 -2.2674
H -4.0979 0.2926 0.2522
C 1.8206 -0.1308 -0.2625
C -1.9628 0.9331 -1.5658
C -2.3751 -1.6788 -0.3464
H -3.3342 -1.5704 -0.8603
H -4.1372 1.7792 2.1733
C 4.3006 -0.2562 -0.8124
C 1.3505 1.3440 1.7202
C 3.5738 -0.2394 1.5759
H -2.9672 -0.1995 3.8576
C -3.3278 1.0528 2.1055
N 2.6529 0.0989 -2.6358
H 3.8411 -1.5835 -2.4507
H -1.6305 1.7395 -2.2210
H -1.5567 1.9524 0.2547
H 1.5470 -1.4503 -1.9023
H -2.3040 -2.7306 -0.0596
H 4.1388 0.6938 1.5401
C -2.4353 1.5337 -0.2455
H 2.6040 1.8679 0.0381
H -2.7927 0.4366 -2.0867
H -0.3463 -1.9470 -0.9760
H -2.6727 -2.1861 2.5728
C -3.2155 -1.4005 2.0480
H 5.2317 -0.7704 -0.5592
H -1.4771 -1.7577 -2.3107
H -4.6186 -0.2700 3.2839

C1C[C@H]2CCN(C[C@H]3NCC[C@H]4CSCC[C@@H]43)CC[C@H]2C1, C18H32N2S:

Rotational constants (GHz): 0.521, 0.147, 0.128

53
C1C[C@H]2CCN(C[C@H]3NCC[C@H]4CSCC[C@@H]43)CC[C@H]2C1
H 3.9062 0.7616 -3.1086
C -2.0280 -4.0213 0.9875
C -3.4803 -2.0005 0.7894
C 1.8266 1.2254 -2.5613
H -2.5612 -2.7138 2.5864
C -1.4037 -0.2889 1.8864
H 1.3964 -4.0422 2.2933
C 0.1073 -2.3015 2.2243
H 0.9678 -1.6310 2.1791
H 0.8446 -3.6132 0.6745
H 1.2044 -0.6637 0.2653
H 0.7873 2.9151 0.4703
H 3.6358 0.9718 -1.3868
N -2.5892 0.2708 1.2450
C 1.2248 0.0973 -1.7253
H 2.5486 3.2593 -0.6476
C -0.2867 0.7325 1.6679
H -4.3645 -2.6332 0.9051
H -0.3647 3.8111 -1.5910
C 1.1755 0.3127 -0.2147
H 4.6074 3.1087 -1.9844
C 2.4499 3.4442 -1.7195
H -4.5664 -0.1264 0.7618
N -0.0425 0.9784 0.2409
H -2.3409 0.4451 0.2758
H -4.0679 -0.6588 2.3593
H -1.6042 -0.3301 2.9653
H 2.0700 0.8550 0.1354
C -0.0464 2.4100 -0.0441
C 3.3544 1.3473 -2.3739
H 1.6282 0.9751 -3.6057
H -1.7464 -3.9678 -0.0678
H 3.6711 3.1838 -3.4768
H -3.2542 -1.9499 -0.2812
C -0.0424 2.7681 -1.5250
C -1.0603 -1.7178 1.4263
C 3.6533 2.8441 -2.4384
H -0.7787 -1.6638 0.3652
C 1.2697 2.6558 -2.3005
C 0.5458 -3.6694 1.7243
H -0.8157 2.1767 -2.0224
H 1.0690 3.0915 -3.2837
H -0.9660 2.8073 0.3856
C -3.7530 -0.5982 1.3133
H 1.8177 -0.8000 -1.9242
H 0.6334 0.4357 2.1813
H 2.3417 4.5199 -1.8603
H 0.2074 -0.1233 -2.0560
H -0.6242 1.6587 2.1329
S -0.7505 -4.9120 1.8967
H -0.1812 -2.3797 3.2763
C -2.2982 -2.6218 1.5251
H -2.9270 -4.6347 1.0591